## Geometry (calculated, isolated molecules, Å, at the energy minimum)

47
C15H24BrN3O3S
C -0.56 1.49 1.41
C 1.95 -3.11 2.94
H 1.92 -2.30 3.68
H -0.15 2.50 1.54
C -0.77 1.78 -2.51
C -1.11 1.88 -1.00
H 1.67 0.26 0.28
H 0.30 -3.78 -1.64
H 0.17 3.66 -0.92
H 1.61 1.91 -0.31
H -0.76 -0.00 -0.10
H -1.51 4.07 -0.51
H -1.23 -4.06 3.37
Br 3.21 0.27 -2.24
C -1.16 3.29 -2.60
C -0.34 1.01 -0.02
H -2.41 -0.64 3.23
H 2.84 -3.71 3.08
O 0.62 -0.72 -2.17
C -0.45 -1.09 2.30
O 1.44 -1.92 -0.42
N -0.52 4.25 -3.47
H -2.43 -2.06 2.07
C -0.70 -2.03 3.44
C 0.80 -1.85 -1.43
C 1.14 0.93 -0.39
H 1.97 -2.65 1.95
N -0.47 -3.42 3.23
H -0.20 -2.77 -2.95
C 0.75 -4.02 3.06
H 0.89 1.23 -3.81
C 1.29 0.48 -1.84
H -2.18 1.70 -0.88
H 1.31 2.44 -2.60
O 0.84 -5.23 2.98
S 0.26 0.49 2.68
C 0.72 1.53 -2.77
H -0.09 -1.57 1.40
H 0.48 4.21 -3.40
C -0.88 3.40 -1.09
H -0.77 4.10 -4.44
N 0.11 -2.86 -2.00
C -1.86 -1.41 2.72
H -0.50 -1.64 4.44
H -1.37 1.08 -3.10
H -2.23 3.35 -2.77
H -1.63 1.53 1.62
SMILES: CC(=O)N[C@@H]1C[C@H]1SC[C@@H]1C[C@@](Br)(OC(N)=O)C[C@H]2[C@@H]1C[C@H]2N

47
C15H24BrN3O3S
N -2.09 -0.07 2.29
C 1.42 -1.59 3.54
H 4.99 -1.42 0.65
H -0.56 3.59 -2.48
H 0.58 2.04 -4.05
H -0.88 1.02 -4.08
C 3.09 -0.36 1.09
C -2.69 0.06 1.08
H -2.78 0.72 -2.85
H -2.90 3.83 -3.02
H 2.77 0.48 1.70
C 4.39 -1.01 1.45
C -2.56 0.86 -1.79
O -3.72 0.64 0.87
H -2.11 3.58 -4.41
C -0.02 1.12 -2.06
H 2.82 -2.55 1.18
H -2.59 0.28 3.08
C 1.16 -1.71 5.02
N -2.37 3.14 -3.54
H -3.45 1.29 -1.33
N 2.71 -1.74 3.15
H 3.39 -2.01 3.84
H 0.40 -2.47 5.18
H 0.86 -0.75 -2.61
H -1.41 -1.23 -3.01
H -1.36 2.23 -0.62
H 0.77 -0.76 5.38
C 0.19 -0.37 -1.83
H -1.24 -0.61 2.41
H 0.81 1.67 -1.62
Br -3.86 -1.67 -1.49
O 0.53 -1.37 2.74
H 0.47 0.06 0.29
C 3.10 -1.69 1.78
C -0.28 1.70 -3.47
C -1.18 2.75 -2.81
C -1.12 -1.16 -1.96
S 2.65 -0.29 -0.63
C 0.87 -0.60 -0.48
C -2.27 -0.52 -1.22
O -1.91 -0.55 0.14
H 0.72 -1.63 -0.13
H -0.97 -2.18 -1.60
H 4.95 -0.57 2.27
C -1.36 1.78 -1.61
H 2.05 -1.97 5.59
SMILES: CC(=O)N[C@@H]1C[C@H]1SC[C@H]1C[C@@](Br)(OC(N)=O)C[C@H]2[C@@H]1C[C@H]2N

50
C16H27FN4OS
H -4.61 2.53 -2.18
C 0.75 -4.27 -1.04
H 3.65 1.87 -0.41
H -1.38 0.23 -3.08
C 1.14 -5.34 -0.03
C -3.56 2.38 -1.94
H -1.58 2.30 -0.01
O -3.45 1.02 -1.53
H -0.59 2.31 -3.69
C -2.67 2.66 -3.14
F 3.15 -4.23 -0.77
H 0.36 -1.89 0.34
S 1.65 3.02 0.15
H 1.10 2.89 2.51
C -1.24 2.24 -2.81
H 2.25 -0.01 -0.16
C 3.00 1.80 0.46
C 1.14 -2.05 1.07
N -0.35 0.67 2.78
H 2.79 -3.22 1.65
H 0.52 -5.46 0.85
C 1.92 -4.07 -0.15
H -0.82 2.90 -2.05
H 3.55 2.14 1.34
C 0.61 2.61 1.58
H -2.18 -0.47 -1.12
N -1.18 0.86 -2.32
C 1.65 0.34 1.77
H -0.95 -1.32 2.25
H -2.72 3.71 -3.40
C -2.12 0.61 -1.25
C 0.33 1.10 1.58
C 1.20 -1.07 2.20
H 2.13 0.81 2.63
C -1.61 1.21 0.06
H -2.34 0.95 0.84
C 1.99 -3.07 0.93
H 0.97 -4.48 -2.07
H 1.60 -6.23 -0.41
H -0.14 -3.69 -0.86
H -1.33 0.94 2.80
C -0.18 -0.80 2.83
H -3.03 2.08 -4.00
N -0.32 0.61 0.36
H -0.24 -1.14 3.86
N 2.60 0.44 0.68
H -0.30 3.20 1.48
H -3.30 3.05 -1.12
H 1.90 -1.44 2.94
H 0.27 0.80 -0.44
SMILES: FC1(/C=C/[C@@H]2CN[C@@]3(NC[C@@H]4NCCCO4)CSCN[C@H]23)CC1

22
C7H6F3N3O3
F 1.11 -2.78 3.76
C 0.70 1.17 -2.28
H -2.79 -0.25 0.86
H 1.96 0.26 -3.85
F 1.15 -0.63 3.60
O -0.94 1.43 -0.11
N 1.58 2.37 -3.89
N 0.91 3.19 -3.14
C -0.90 -0.76 1.82
H -2.48 -2.05 1.04
C -0.73 -0.90 0.33
C 1.48 1.11 -3.39
C 0.85 -1.76 2.96
O -0.45 -1.83 2.62
H -0.21 2.89 -1.44
H -0.78 0.22 2.26
C -2.09 -1.05 1.00
N 0.36 2.47 -2.15
F 1.66 -1.84 1.91
C -0.49 0.36 -0.40
H -0.24 -1.78 -0.04
O 0.34 0.14 -1.46
SMILES: O=C(Oc1cnn[nH]1)[C@@H]1C[C@H]1OC(F)(F)F

24
C6H14O3S
C -0.89 -0.61 2.05
C 0.13 -0.16 1.01
C -0.96 1.08 -2.86
O 0.63 -0.86 -2.23
H -1.39 -1.52 1.73
H -0.39 -0.82 3.00
H 0.26 1.84 1.83
H 1.47 0.72 2.45
H 1.64 1.40 0.82
H -1.41 -0.54 -0.47
S 0.25 0.44 -1.75
C 1.10 -1.31 0.72
H 1.93 -0.96 0.11
C 0.93 1.03 1.55
H -1.30 2.06 -2.51
H -1.64 0.16 2.23
C -0.68 0.23 -0.24
H -0.45 1.18 -3.82
O 0.47 -2.43 0.12
O 1.26 1.44 -1.57
H -1.78 0.38 -2.95
H -1.20 1.17 -0.07
H 1.51 -1.65 1.68
H 0.50 -2.28 -0.83
SMILES: CC(C)(CO)CS(C)(=O)=O

34
C12H11F3N4O3S
H -0.83 -1.22 -1.52
H 0.26 4.86 -1.63
H 1.04 -1.10 -3.16
C -1.21 -2.25 1.69
H -2.93 -1.57 2.01
F 1.12 -5.30 0.52
C -0.11 2.10 -1.24
H 1.28 0.02 1.36
N -1.83 0.77 -0.11
C 0.77 -0.93 1.43
H -0.27 5.17 0.02
F 2.91 -4.26 1.11
C 0.84 -3.17 1.48
H 2.18 1.07 -3.54
H -1.04 3.05 0.26
H 1.24 4.29 -0.27
S -1.54 0.50 1.47
C 1.64 -4.47 1.43
C 0.72 -0.22 -2.63
N 1.52 -2.04 1.40
C -0.32 -0.28 -1.72
N -0.47 -3.35 1.63
C 0.95 2.14 -2.15
C -0.73 0.86 -1.03
N -0.56 3.23 -0.60
C -0.60 -0.98 1.56
O -2.82 0.23 2.06
F 1.60 -5.08 2.61
H 1.46 3.08 -2.34
C 1.35 1.00 -2.84
O -2.50 -2.43 1.86
C 0.22 4.45 -0.62
H -2.63 0.24 -0.44
O -0.71 1.56 1.94
SMILES: CNc1ccccc1NS(=O)(=O)c1cnc(C(F)(F)F)nc1O